Bond strengths of C=Cc1cnccc1C, calculated (isolated molecules, 298.15 K, ±2 kJ/mol)

{"bond": "C-C", "radicals_formed": "[CH]=C + Cc1[c]cncc1", "bond_dissociation_enthalpy_kj_per_mol": 483.2}
{"bond": "C-H", "radicals_formed": "C=Cc1cnc[c]c1C + [H]", "bond_dissociation_enthalpy_kj_per_mol": 472.7}
{"bond": "C-H", "radicals_formed": "[CH]=Cc1cnccc1C + [H]", "bond_dissociation_enthalpy_kj_per_mol": 461.2}
{"bond": "C-H", "radicals_formed": "C=Cc1cn[c]cc1C + [H]", "bond_dissociation_enthalpy_kj_per_mol": 449.8}
{"bond": "C-H", "radicals_formed": "C=Cc1[c]nccc1C + [H]", "bond_dissociation_enthalpy_kj_per_mol": 444.3}
{"bond": "C-C", "radicals_formed": "C=Cc1[c]ccnc1 + [CH3]", "bond_dissociation_enthalpy_kj_per_mol": 427.5}
{"bond": "C-H", "radicals_formed": "C=[C]c1cnccc1C + [H]", "bond_dissociation_enthalpy_kj_per_mol": 425.1}
{"bond": "C-H", "radicals_formed": "[CH2]c1ccncc1C=C + [H]", "bond_dissociation_enthalpy_kj_per_mol": 379.6}